Isomers (computed, isolated molecules, 298.15 K)

C7H18N4 (±0.2 kcal/mol)

isomer,ΔH relative to the lowest isomer listed (kcal/mol)
CC[C@@]1(C)[C@H](NN)NCN1C,0.0
CC[C@@]1(C)[C@@H](NN)NCN1C,0.6

C12H10N4 (±0.3 kcal/mol)

isomer,ΔH relative to the lowest isomer listed (kcal/mol)
C(=N\[C@@H]1Cc2cccnc21)/c1cnccn1,0.0
C(=N/[C@@H]1Cc2cccnc21)/c1cnccn1,4.4

C7H13NO2 (±0.5 kcal/mol)

isomer,ΔH relative to the lowest isomer listed (kcal/mol)
CC(=O)OCC(=N)C(C)C,0.0
COCC[C@@H](C#N)CCO,23.2
COC[C@@H]1C[C@@H]1NC(C)=O,24.8
C1C[C@@H]2COCCO[C@@H]2N1,25.4
C=CCC[C@@H](COC)N=O,82.3

C7H10F2 (±0.4 kcal/mol)

isomer,ΔH relative to the lowest isomer listed (kcal/mol)
FC(F)[C@@H]1CC=CCC1,0.0
FC(F)[C@@H]1C=CCCC1,0.4
FCC1=CCC[C@@H]1CF,12.6
FC(F)[C@H]1[C@@H]2CCC[C@@H]21,13.7
C=C(/C=C/CC)C(F)F,18.3
C=C(C)C/C=C/C(F)F,19.2
C=CCC/C=C/C(F)F,22.8
C=C(C)[C@@H]1C[C@H]1C(F)F,23.7
C=C[C@@H](F)C[C@H](F)C=C,27.2
CC#CCCCC(F)F,28.2
CC[C@@H]1C=C(C(F)F)C1,28.4
C#CCCCCC(F)F,32.3

C12H13ClS (±0.2 kcal/mol)

isomer,ΔH relative to the lowest isomer listed (kcal/mol)
C=C[C@@H](CCl)S/C=C/c1ccccc1,0.0
C=C[C@@H](CCl)S/C=C\c1ccccc1,0.6

C6H8N2O3S (±0.2 kcal/mol)

isomer,ΔH relative to the lowest isomer listed (kcal/mol)
CS(=O)(=O)/C=N\C(=O)CCC#N,0.0
CS(=O)(=O)/C=N/C(=O)CCC#N,1.7

C14H21NO5 (±0.9 kcal/mol)

isomer,ΔH relative to the lowest isomer listed (kcal/mol)
COC(=O)[C@@]1(C(=O)O)CCC[C@H]2CCC[C@@H](C(N)=O)[C@@H]21,0.0
CCO[C@@H](O)Cc1cccn1C(=O)[C@@H]1COCCCO1,77.8
O=C(O[C@@H]1CCC[C@@H]1/C=N\O)[C@@]12CCO[C@@H]1CCOC2,88.0

C8H12NOP (±0.2 kcal/mol)

isomer,ΔH relative to the lowest isomer listed (kcal/mol)
CC#C[C@@H]1C(=O)N[C@H]1P(C)C,0.0
CC#C[C@@H]1C(=O)N[C@@H]1P(C)C,0.0